Conformers (calculated, isolated molecules, atoms numbered as in the SMILES, hydrogens last, ±0.4 kJ/mol)

**c1ccc(C[C@@H]2OCOO2)cc1**

{"conformer": "1", "shape": "C3-C4-C5-C6 89°; C4-C5-C6-O7 55°", "relative_energy_kj_per_mol": 0.0}
{"conformer": "2", "shape": "C3-C4-C5-C6 97°; C4-C5-C6-O7 -174°", "relative_energy_kj_per_mol": 0.7}
{"conformer": "3", "shape": "C3-C4-C5-C6 79°; C4-C5-C6-O7 -71°", "relative_energy_kj_per_mol": 1.5}
{"conformer": "4", "shape": "C3-C4-C5-C6 -92°; C4-C5-C6-O7 -64°", "relative_energy_kj_per_mol": 3.2}
{"conformer": "5", "shape": "C3-C4-C5-C6 92°; C4-C5-C6-O7 61°", "relative_energy_kj_per_mol": 4.8}

**c1csc([C@@H]2OCOO2)c1**

{"conformer": "1", "shape": "S3-C4-C5-O6 41°", "relative_energy_kj_per_mol": 0.0}
{"conformer": "2", "shape": "S3-C4-C5-O6 55°", "relative_energy_kj_per_mol": 2.8}
{"conformer": "3", "shape": "S3-C4-C5-O6 -160°", "relative_energy_kj_per_mol": 3.9}
{"conformer": "4", "shape": "S3-C4-C5-O6 -176°", "relative_energy_kj_per_mol": 5.5}

16
c1csc([C@@H]2OCOO2)c1 conformer 1, 0.0 kJ/mol
C -2.58 -0.98 0.72
C -1.75 -1.54 1.65
S -0.11 -1.13 1.38
C -0.52 -0.19 0.01
C 0.51 0.56 -0.75
O 1.71 -0.17 -0.91
C 2.75 0.75 -0.61
O 2.15 2.02 -0.66
O 0.89 1.71 0.00
C -1.87 -0.20 -0.23
H -3.65 -1.12 0.71
H -2.01 -2.19 2.47
H 0.13 0.88 -1.72
H 3.14 0.54 0.38
H 3.52 0.72 -1.38
H -2.32 0.34 -1.05

16
c1csc([C@@H]2OCOO2)c1 conformer 2, 2.8 kJ/mol
C 1.06 -0.32 2.55
C -0.29 -0.40 2.70
S -1.11 -0.25 1.20
C 0.37 -0.08 0.35
C 0.43 0.10 -1.13
O -0.36 1.19 -1.56
C -1.38 0.62 -2.35
O -1.48 -0.71 -1.91
O -0.06 -1.02 -1.86
C 1.44 -0.14 1.19
H 1.76 -0.39 3.37
H -0.85 -0.55 3.60
H 1.47 0.22 -1.45
H -1.12 0.66 -3.41
H -2.33 1.11 -2.14
H 2.46 -0.05 0.85

16
c1csc([C@@H]2OCOO2)c1 conformer 3, 3.9 kJ/mol
C -1.52 -2.05 -0.78
C -2.36 -1.93 0.30
S -1.98 -0.57 1.25
C -0.67 -0.14 0.22
C 0.18 1.04 0.52
O 0.89 1.48 -0.62
C 2.21 1.70 -0.17
O 2.13 1.74 1.23
O 1.20 0.65 1.44
C -0.55 -1.02 -0.82
H -1.60 -2.84 -1.51
H -3.18 -2.56 0.57
H -0.38 1.87 0.95
H 2.58 2.67 -0.51
H 2.85 0.87 -0.50
H 0.21 -0.91 -1.58

16
c1csc([C@@H]2OCOO2)c1 conformer 4, 5.5 kJ/mol
C 1.02 0.67 -2.23
C 2.11 1.26 -1.64
S 2.16 0.94 0.04
C 0.72 0.01 -0.03
C 0.15 -0.62 1.20
O -0.98 -1.40 0.88
C -2.08 -0.71 1.43
O -1.64 0.61 1.61
O -0.32 0.33 2.16
C 0.22 -0.05 -1.30
H 0.81 0.75 -3.29
H 2.87 1.86 -2.10
H 0.89 -1.21 1.74
H -2.36 -1.16 2.38
H -2.90 -0.68 0.72
H -0.67 -0.60 -1.55

**Br[C@@H]1COOO1**

{"conformer": "1", "shape": "differs in other angles", "relative_energy_kj_per_mol": 0.0}
{"conformer": "2", "shape": "differs in other angles", "relative_energy_kj_per_mol": 8.8}

9
Br[C@@H]1COOO1 conformer 1, 0.0 kJ/mol
Br 0.57 -1.64 -1.59
C 0.11 0.08 -0.78
C 0.45 0.07 0.73
O -0.74 0.54 1.32
O -1.71 -0.07 0.48
O -1.24 0.36 -0.83
H 0.62 0.83 -1.37
H 1.24 0.77 0.99
H 0.69 -0.94 1.06

9
Br[C@@H]1COOO1 conformer 2, 8.8 kJ/mol
Br 1.05 1.03 -1.84
C 0.17 -0.31 -0.71
C -0.67 0.36 0.36
O 0.30 0.61 1.35
O 0.93 -0.65 1.43
O 1.11 -1.05 -0.00
H -0.37 -0.96 -1.39
H -1.10 1.30 0.06
H -1.43 -0.34 0.74

**C1CC1[C@@H]1COOO1**

{"conformer": "1", "shape": "C2-C3-C4-C5 -162°", "relative_energy_kj_per_mol": 0.0}
{"conformer": "2", "shape": "C2-C3-C4-C5 -89°", "relative_energy_kj_per_mol": 0.6}
{"conformer": "3", "shape": "C2-C3-C4-C5 82°", "relative_energy_kj_per_mol": 1.1}
{"conformer": "4", "shape": "C2-C3-C4-C5 68°", "relative_energy_kj_per_mol": 3.0}
{"conformer": "5", "shape": "C2-C3-C4-C5 -34°", "relative_energy_kj_per_mol": 5.1}

16
C1CC1[C@@H]1COOO1 conformer 1, 0.0 kJ/mol
C 0.27 -1.06 -1.53
C 1.51 -1.16 -0.70
C 0.60 0.02 -0.54
C -0.23 0.13 0.70
C -1.43 1.10 0.60
O -1.17 2.08 1.59
O -0.43 1.31 2.56
O 0.56 0.70 1.73
H -0.55 -1.72 -1.29
H 0.37 -0.82 -2.58
H 1.52 -1.89 0.10
H 2.46 -1.00 -1.18
H 0.95 0.97 -0.93
H -0.58 -0.86 1.01
H -2.37 0.58 0.80
H -1.48 1.62 -0.35

16
C1CC1[C@@H]1COOO1 conformer 2, 0.6 kJ/mol
C 0.44 1.12 1.61
C 1.39 0.04 1.20
C 0.40 0.59 0.21
C -0.74 -0.28 -0.20
C -0.40 -1.15 -1.43
O -1.43 -0.86 -2.37
O -1.68 0.52 -2.07
O -1.88 0.46 -0.64
H -0.38 0.86 2.27
H 0.83 2.12 1.77
H 2.43 0.29 1.07
H 1.21 -0.96 1.58
H 0.79 1.23 -0.57
H -1.09 -0.88 0.64
H 0.57 -0.88 -1.84
H -0.46 -2.22 -1.23

16
C1CC1[C@@H]1COOO1 conformer 3, 1.1 kJ/mol
C 0.08 -0.20 1.98
C -0.96 0.57 1.22
C 0.43 0.44 0.67
C 0.67 -0.43 -0.54
C 0.36 0.29 -1.87
O -0.46 -0.63 -2.58
O -1.22 -1.18 -1.50
O -0.17 -1.58 -0.58
H 0.49 0.24 2.88
H -0.02 -1.27 1.99
H -1.74 0.00 0.74
H -1.26 1.54 1.60
H 1.05 1.32 0.70
H 1.69 -0.82 -0.53
H 1.23 0.47 -2.49
H -0.19 1.22 -1.68

16
C1CC1[C@@H]1COOO1 conformer 4, 3.0 kJ/mol
C -0.24 -1.71 -0.99
C 0.41 -0.46 -1.54
C -0.71 -0.36 -0.54
C -0.42 0.13 0.85
C -0.02 1.63 0.93
O 1.37 1.60 1.21
O 1.42 0.48 2.11
O 0.75 -0.53 1.34
H 0.35 -2.29 -0.30
H -0.89 -2.27 -1.64
H 1.40 -0.23 -1.19
H 0.20 -0.18 -2.56
H -1.67 -0.03 -0.91
H -1.25 -0.07 1.53
H -0.56 2.15 1.72
H -0.14 2.13 -0.03

**C1O[C@@H]1[C@@H]1COOO1**

{"conformer": "1", "shape": "O2-C3-C4-C5 -35°", "relative_energy_kj_per_mol": 0.0}
{"conformer": "2", "shape": "O2-C3-C4-C5 -162°", "relative_energy_kj_per_mol": 1.2}
{"conformer": "3", "shape": "O2-C3-C4-C5 -38°", "relative_energy_kj_per_mol": 1.6}
{"conformer": "4", "shape": "O2-C3-C4-C5 61°", "relative_energy_kj_per_mol": 2.0}
{"conformer": "5", "shape": "O2-C3-C4-C5 48°", "relative_energy_kj_per_mol": 2.3}

14
C1O[C@@H]1[C@@H]1COOO1 conformer 1, 0.0 kJ/mol
C 1.15 -0.59 1.20
O -0.16 -0.80 1.75
C 0.12 0.44 1.11
C -0.62 0.72 -0.17
C -0.88 -0.52 -1.05
O -0.16 -0.26 -2.24
O 0.89 0.60 -1.78
O 0.14 1.57 -1.03
H 1.39 -1.19 0.34
H 1.93 -0.48 1.94
H 0.19 1.29 1.78
H -1.54 1.27 0.03
H -1.93 -0.62 -1.33
H -0.54 -1.43 -0.56

14
C1O[C@@H]1[C@@H]1COOO1 conformer 2, 1.2 kJ/mol
C 0.05 -0.35 -2.07
O -0.49 -1.57 -1.56
C 0.28 -0.76 -0.68
C -0.46 -0.10 0.43
C 0.30 1.08 1.07
O 0.57 0.65 2.39
O -0.58 -0.17 2.65
O -0.57 -1.03 1.50
H -0.69 0.42 -2.28
H 0.85 -0.46 -2.79
H 1.25 -1.18 -0.41
H -1.46 0.20 0.09
H -0.31 1.99 1.07
H 1.26 1.27 0.59

14
C1O[C@@H]1[C@@H]1COOO1 conformer 3, 1.6 kJ/mol
C 0.62 -1.51 -0.80
O 0.32 -1.87 0.56
C 1.01 -0.64 0.31
C 0.24 0.61 0.63
C -1.26 0.57 0.29
O -1.35 1.31 -0.91
O -0.44 2.37 -0.62
O 0.75 1.64 -0.23
H -0.23 -1.24 -1.41
H 1.38 -2.12 -1.27
H 2.04 -0.64 0.62
H 0.38 0.90 1.67
H -1.84 1.05 1.07
H -1.62 -0.43 0.09

14
C1O[C@@H]1[C@@H]1COOO1 conformer 4, 2.0 kJ/mol
C -2.05 -0.31 -0.02
O -1.40 0.74 -0.73
C -0.87 0.34 0.52
C 0.49 -0.30 0.49
C 1.57 0.63 -0.10
O 2.31 -0.21 -0.96
O 1.24 -0.96 -1.54
O 0.55 -1.45 -0.36
H -1.94 -1.29 -0.46
H -3.03 -0.06 0.38
H -0.99 1.07 1.32
H 0.75 -0.66 1.48
H 1.11 1.44 -0.66
H 2.27 1.01 0.65

**CC(=O)C[C@@H]1COOO1**

{"conformer": "1", "shape": "C1-C2-C4-C5 -177°; C2-C4-C5-C6 -66°", "relative_energy_kj_per_mol": 0.0}
{"conformer": "2", "shape": "C1-C2-C4-C5 -177°; C2-C4-C5-C6 -69°", "relative_energy_kj_per_mol": 1.3}
{"conformer": "3", "shape": "C1-C2-C4-C5 93°; C2-C4-C5-C6 45°", "relative_energy_kj_per_mol": 6.4}
{"conformer": "4", "shape": "C1-C2-C4-C5 91°; C2-C4-C5-C6 57°", "relative_energy_kj_per_mol": 7.7}
{"conformer": "5", "shape": "C1-C2-C4-C5 -101°; C2-C4-C5-C6 178°", "relative_energy_kj_per_mol": 9.2}

17
CC(=O)C[C@@H]1COOO1 conformer 1, 0.0 kJ/mol
C -1.95 0.54 1.75
C -0.61 0.15 1.19
O 0.41 0.26 1.83
C -0.59 -0.39 -0.22
C 0.80 -0.80 -0.66
C 1.78 0.38 -0.76
O 2.27 0.31 -2.09
O 1.11 -0.18 -2.78
O 0.79 -1.34 -1.98
H -2.62 -0.32 1.75
H -2.41 1.30 1.12
H -1.83 0.91 2.76
H -0.98 0.38 -0.91
H -1.27 -1.23 -0.29
H 1.19 -1.59 -0.02
H 1.27 1.33 -0.60
H 2.64 0.30 -0.10

17
CC(=O)C[C@@H]1COOO1 conformer 2, 1.3 kJ/mol
C 0.00 0.93 2.56
C 0.01 0.88 1.05
O -0.34 1.82 0.37
C 0.47 -0.41 0.42
C 0.51 -0.31 -1.09
C -0.87 -0.20 -1.77
O -0.99 -1.41 -2.50
O 0.38 -1.66 -2.86
O 1.02 -1.55 -1.58
H -0.66 0.15 2.94
H -0.33 1.90 2.90
H 1.00 0.72 2.94
H -0.20 -1.21 0.72
H 1.46 -0.67 0.81
H 1.14 0.51 -1.42
H -1.70 -0.18 -1.07
H -0.91 0.66 -2.44

17
CC(=O)C[C@@H]1COOO1 conformer 3, 6.4 kJ/mol
C -0.52 -0.70 2.06
C 0.59 -0.15 1.22
O 1.25 0.81 1.55
C 0.88 -0.84 -0.11
C 0.13 -0.19 -1.26
C 0.16 1.36 -1.30
O -1.12 1.72 -0.82
O -1.93 0.74 -1.48
O -1.26 -0.48 -1.09
H -1.44 -0.70 1.47
H -0.64 -0.10 2.96
H -0.31 -1.73 2.33
H 1.95 -0.75 -0.30
H 0.61 -1.89 -0.07
H 0.47 -0.60 -2.21
H 0.30 1.72 -2.32
H 0.89 1.78 -0.62

17
CC(=O)C[C@@H]1COOO1 conformer 4, 7.7 kJ/mol
C -0.65 -2.06 -0.63
C -1.01 -0.60 -0.64
O -1.36 -0.01 -1.64
C -0.93 0.14 0.69
C 0.43 0.78 0.94
C 0.86 1.78 -0.17
O 2.13 1.30 -0.58
O 1.97 -0.11 -0.41
O 1.49 -0.17 0.96
H 0.32 -2.20 -0.16
H -1.38 -2.60 -0.04
H -0.65 -2.44 -1.65
H -1.68 0.93 0.68
H -1.14 -0.54 1.52
H 0.45 1.25 1.92
H 0.15 1.76 -1.00
H 1.01 2.79 0.20